Enthalpies of isomers (calculated, isolated molecules, 298.15 K, from a machine-learned potential, ±0.3 kcal/mol)

C12H11NO:

isomer: ΔH relative to the lowest isomer listed (kcal/mol)
N#Cc1ccc([C@H]2C[C@H]2[C@H]2CO2)cc1: 0.8
N#Cc1ccc([C@H]2C[C@@H]2[C@H]2CO2)cc1: 0.0
N#Cc1ccc([C@H]2C[C@H]2[C@@H]2CO2)cc1: 0.3
N#Cc1ccc([C@H]2C[C@@H]2[C@@H]2CO2)cc1: 0.1

C13H19F2N5O3S:

NC(F)(F)[C@]1(N)CC[C@H](S(=O)(=O)Nc2cccnc2)[C@@H](/C=N\O)C1: 2.5
NC(F)(F)[C@]1(N)CC[C@H](S(=O)(=O)Nc2cccnc2)[C@H](/C=N\O)C1: 0.0
NC(F)(F)[C@]1(N)CC[C@H](S(=O)(=O)Nc2cccnc2)[C@@H](/C=N/O)C1: 0.1
NC(F)(F)[C@]1(N)CC[C@H](S(=O)(=O)Nc2cccnc2)[C@H](/C=N/O)C1: 0.1